**Reaction energies (computed, isolated molecules, 298.15 K, ±0.7 kcal/mol)**

{"reaction": "NC(=O)c1cccc(CO)c1N ⇌ NC(=O)c1cccc(C=O)c1N + hydrogen ([H][H])", "type": "loss of hydrogen from the alcohol", "reaction_enthalpy_kcal_per_mol": 11.7}
{"reaction": "NC(=O)c1cccc(CO)c1N + water (O) ⇌ ammonia (N) + Nc1c(CO)cccc1C(=O)O", "type": "hydrolysis of the C(=O)-N bond", "reaction_enthalpy_kcal_per_mol": -0.4}